Conformers of Fc1ccc(/C=C(\C2CCC2)C2CC2)cc1, calculated (gas phase, atoms numbered as in the SMILES, hydrogens last, from a machine-learned potential, ±0.1 kcal/mol)

{"conformer": "1", "shape": "C4-C5-C6-C7 46°; C6-C7-C8-C9 134°; C6-C7-C12-C13 95°", "relative_energy_kcal_per_mol": 0.00}
{"conformer": "2", "shape": "C4-C5-C6-C7 128°; C6-C7-C8-C9 -19°; C6-C7-C12-C13 -154°", "relative_energy_kcal_per_mol": 2.05}
{"conformer": "3", "shape": "C4-C5-C6-C7 -166°; C6-C7-C8-C9 161°; C6-C7-C12-C13 31°", "relative_energy_kcal_per_mol": 2.21}